**Reaction enthalpies from bond strengths (calculated, gas phase, 298.15 K, bond dissociation enthalpies in kJ/mol, ±2 kJ/mol)**

C=CC1CCCC1C1CC1 + ammonia (N) -> C=CC1CCCC1N + cyclopropane (C1CC1)
Broken: C-C in C=CC1CCCC1C1CC1 400.7, N-H in ammonia (N) 448.6
Formed: C-N in C=CC1CCCC1N 354.1, C-H in cyclopropane (C1CC1) 454.7
ΔH = 849.3 - 808.8 = 40.5 kJ/mol